Tautomers, computed (isolated molecules, 298.15 K, from a machine-learned potential, ±0.5 kcal/mol)

tautomer A: tautomer B; ΔH (A to B) (kcal/mol); ΔG (A to B) (kcal/mol)
- CCCCCCC(=O)OC: CCCCCC=C(O)OC; 25.6; 25.8
- CC(=O)NC1COC(OS(C)(=O)=O)C1: CC(O)=NC1COC(OS(C)(=O)=O)C1; 15.2; 15.4
- CC(=O)NC1COC(OS(C)(=O)=O)C1: C=C(O)NC1COC(OS(C)(=O)=O)C1; 26.0; 27.1
- N=C(CC1CCC1)C(N)=O: N=C(O)C(=N)CC1CCC1; 14.2; 14.7
- N=C(CC1CCC1)C(N)=O: NC(=O)C(N)=CC1CCC1; 2.2; 2.3
- N=C(CC1CCC1)C(N)=O: N=C(O)C(N)=CC1CCC1; 15.5; 16.0
- CC(CC(F)(F)F)[N+](=O)[O-]: CC(CC(F)(F)F)=[N+]([O-])O; 10.8; 10.2
- CSc1c[nH]c([N+](=O)[O-])n1: CSc1cnc([N+](=O)[O-])[nH]1; 1.0; 1.2
- CC(C)c1ccc(N)nn1: CC(C)c1ccc(=N)[nH]n1; 8.0; 7.9
- O=C(O)C1CCCCc2cc3nn[nH]c3nc21: OC(O)=C1CCCCc2cc3nn[nH]c3nc21; 13.4; 13.9
- O=C(O)C1CCCCc2cc3nn[nH]c3nc21: O=C(O)C1=C2Nc3n[nH]nc3C=C2CCCC1; 7.0; 7.3
- O=C(O)C1CCCCc2cc3nn[nH]c3nc21: O=C(O)C1=C2Nc3nn[nH]c3C=C2CCCC1; 11.4; 11.6
- O=C(O)C1CCCCc2cc3nn[nH]c3nc21: OC(O)=C1CCCCc2cc3[nH]nnc3nc21; 15.2; 15.7
- CCc1cc(O)ccn1: CCC1=CC(=O)CC=N1; 17.8; 17.3
- CCc1cc(O)ccn1: CCC1=NC=CC(=O)C1; 17.1; 16.2
- CCc1cc(O)ccn1: CC=C1C=C(O)CC=N1; 24.9; 24.6
- CCc1cc(O)ccn1: CC=C1CC(=O)C=CN1; 17.0; 16.2